# Electron affinities of radicals, computed (isolated molecules, 298.15 K, ±2 kJ/mol)

{"radical": "[O]Cc1cc([N+](=O)[O-])on1", "anion": "O=[N+]([O-])c1cc(C[O-])no1", "electron_affinity_kj_per_mol": 276.7}
{"radical": "[O]c1cc([N+](=O)[O-])no1", "anion": "O=[N+]([O-])c1cc([O-])on1", "electron_affinity_kj_per_mol": 345.5}